Heats of reaction, calculated (gas phase, 298.15 K, machine-learned potential, ±3 kJ/mol)

reaction	ΔH (kJ/mol)
N#CC(=S)Cc1ccncc1 + methane, C = CCc1ccncc1 + N#CC=S	31
N#CC(=S)Cc1ccncc1 + nitric acid, O[N+](=O)[O-] = N#CC(=S)Cc1ccnc([N+](=O)[O-])c1 + water, O	-116
N#CC(=S)Cc1ccncc1 + methane, C = acetonitrile, CC#N + S=CCc1ccncc1	-2
N#CC(=S)Cc1ccncc1 + chlorine, ClCl = N#CC(=S)Cc1ccncc1Cl + hydrogen chloride, Cl	-119
N#CC(=S)Cc1ccncc1 + nitric acid, O[N+](=O)[O-] = N#CC(=S)Cc1ccncc1[N+](=O)[O-] + water, O	-109
N#CC(=S)Cc1ccncc1 + water, O = NC(=O)C(=S)Cc1ccncc1	-99
N#CC(=S)Cc1ccncc1 + chlorine, ClCl = N#CC(=S)C(Cl)c1ccncc1 + hydrogen chloride, Cl	-106
N#CC(=S)Cc1ccncc1 + chlorine, ClCl = N#CC(=S)Cc1ccnc(Cl)c1 + hydrogen chloride, Cl	-127
CN(C)C=NO + hydrogen, [H][H] = CN(C)CNO	-38
CN(C)C=NO + chlorine, ClCl = CN(C=NO)CCl + hydrogen chloride, Cl	-135
CN(C)N1CCOC(C(C)(C)C)C1 + chlorine, ClCl = CN(C)N1CC(Cl)OC(C(C)(C)C)C1 + hydrogen chloride, Cl	-137
CN(C)N1CCOC(C(C)(C)C)C1 + methane, C = isobutane, CC(C)C + CC1CN(N(C)C)CCO1	15
CN(C)N1CCOC(C(C)(C)C)C1 + chlorine, ClCl = CN(C)N1CCOC(C(C)(C)CCl)C1 + hydrogen chloride, Cl	-122
CS(=O)(=O)C1CC(CN)CCC1S + chlorine, ClCl = CS(=O)(=O)C1CC(Cl)(CN)CCC1S + hydrogen chloride, Cl	-140
CS(=O)(=O)C1CC(CN)CCC1S + methane, C = CC1CCC(S)C(S(C)(=O)=O)C1 + methylamine, CN	22
CS(=O)(=O)C1CC(CN)CCC1S + chlorine, ClCl = CS(=O)(=O)C1CC(C(N)Cl)CCC1S + hydrogen chloride, Cl	-149
Nc1ccc2c(F)c[nH]c2c1 + nitric acid, O[N+](=O)[O-] = Nc1cc([N+](=O)[O-])c2c(F)c[nH]c2c1 + water, O	-113
Nc1ccc2c(F)c[nH]c2c1 + chlorine, ClCl = Nc1ccc2c(F)c(Cl)[nH]c2c1 + hydrogen chloride, Cl	-109
Nc1ccc2c(F)c[nH]c2c1 + chlorine, ClCl = Nc1cc(Cl)c2c(F)c[nH]c2c1 + hydrogen chloride, Cl	-118
Nc1ccc2c(F)c[nH]c2c1 + nitric acid, O[N+](=O)[O-] = Nc1ccc2c(F)c[nH]c2c1[N+](=O)[O-] + water, O	-153
CSCO[N+](=O)[O-] + chlorine, ClCl = CSC(Cl)O[N+](=O)[O-] + hydrogen chloride, Cl	-110
CSCO[N+](=O)[O-] + chlorine, ClCl = O=[N+]([O-])OCSCCl + hydrogen chloride, Cl	-112
CSCO[N+](=O)[O-] + hydrogen peroxide, OO = CS(=O)CO[N+](=O)[O-] + water, O	-198
CSCO[N+](=O)[O-] + water, O = CSCO + nitric acid, O[N+](=O)[O-]	16
CSC1CC(=O)N(S)C1 + hydrogen peroxide, OO = CS(=O)C1CC(=O)N(S)C1 + water, O	-219
CSC1CC(=O)N(S)C1 + chlorine, ClCl = O=C1CC(SCCl)CN1S + hydrogen chloride, Cl	-113
CSC1CC(=O)N(S)C1 + chlorine, ClCl = CSC1CC(=O)N(S)C1Cl + hydrogen chloride, Cl	-128